Computed proton affinities (gas phase, 298.15 K, machine-learned potential, ±0.02 eV):

**C#Cc1cn[nH]n1**

ion formed,atom,proton affinity (eV)
C#Cc1cn[nH][nH+]1,N,8.571
C#Cc1c[nH+][nH]n1,N,8.489

**NC(=O)CC(=O)C1CO1**

ion formed,atom,proton affinity (eV)
NC(=[OH+])CC(=O)C1CO1,O,9.219
NC(=O)CC(=O)C1C[OH+]1,O,8.527

**C=CCC=CC=N**

ion formed,atom,proton affinity (eV)
C=CCC=CC=[NH2+],N,9.808

**C=C(C)C1C=COC1**

ion formed,atom,proton affinity (eV)
C=C(C)C1C=C[OH+]C1,O,8.185

**NC(C(=O)O)C1CC1**

ion formed,atom,proton affinity (eV)
[NH3+]C(C(=O)O)C1CC1,N,9.488

**FC(F)C1CCOC1**

ion formed,atom,proton affinity (eV)
FC(F)C1CC[OH+]C1,O,8.426

**C=CC(C1CO1)S(C)=O**

ion formed,atom,proton affinity (eV)
C=CC(C1CO1)S(C)=[OH+],O,9.411

**Oc1cncnc1O**

ion formed,atom,proton affinity (eV)
Oc1c[nH+]cnc1O,N,9.425
Oc1cnc[nH+]c1O,N,9.108
Oc1cncnc1[OH2+],O,7.254
Oc1ncncc1[OH2+],O,7.226

**O=C(O)C(=O)CCCl**

ion formed,atom,proton affinity (eV)
O=C(CCCl)C(O)=[OH+],O,8.005
O=C(O)C(=[OH+])CCCl,O,7.929
O=C([OH2+])C(=O)CCCl,O,7.223

**COCOB(O)O**

ion formed,atom,proton affinity (eV)
C[OH+]COB(O)O,O,8.572
COC[OH+]B(O)O,O,8.183
COCOB(O)[OH2+],O,8.034

**CSCC#CCSC**

ion formed,atom,proton affinity (eV)
CSCC#CC[SH+]C,S,8.738

**N#Cc1nccc(O)n1**

ion formed,atom,proton affinity (eV)
N#Cc1nc(O)cc[nH+]1,N,8.836
N#Cc1nccc(O)[nH+]1,N,8.499
[NH+]#Cc1nccc(O)n1,N,8.138
N#Cc1nccc([OH2+])n1,O,6.741